Vibrations, computed (isolated molecules, harmonic):

**CO[C@@H]1NC[C@](C(C)C)(C(F)F)N1, C8H16F2N2O**

Frequencies (harmonic, cm-1): 51, 72, 90, 103, 132, 180, 199, 208, 223, 233, 282, 300, 326, 365, 375, 424, 451, 500, 531, 559, 598, 706, 720, 786, 826, 877, 916, 934, 937, 965, 982, 1025, 1047, 1054, 1103, 1110, 1126, 1130, 1143, 1170, 1187, 1200, 1207, 1220, 1240, 1282, 1346, 1357, 1367, 1374, 1384, 1391, 1402, 1421, 1430, 1444, 1457, 1485, 1497, 1498, 1501, 1514, 1524, 1525, 1527, 3013, 3035, 3037, 3040, 3044, 3069, 3092, 3106, 3109, 3110, 3121, 3140, 3148, 3151, 3530, 3558
Zero-point energy: 157.0 kcal/mol
Entropy at 298.15 K (vibrations below 60 cm^-1 counted as 60): 480.3 J/(mol K)
Rotational constants (GHz): 1.135, 0.631, 0.517

**COC(=O)COC(=O)[C@@H](N)S, C5H9NO4S**

Frequencies (harmonic, cm-1): 30, 45, 50, 94, 144, 161, 169, 218, 244, 277, 311, 316, 341, 361, 407, 528, 578, 617, 697, 740, 771, 847, 892, 918, 946, 1019, 1058, 1093, 1139, 1187, 1204, 1221, 1246, 1266, 1299, 1322, 1413, 1436, 1473, 1482, 1498, 1509, 1647, 1802, 1829, 2694, 3070, 3095, 3114, 3154, 3157, 3187, 3514, 3610
Zero-point energy: 95.0 kcal/mol
Entropy at 298.15 K (vibrations below 60 cm^-1 counted as 60): 468.1 J/(mol K)
Rotational constants (GHz): 2.589, 0.425, 0.398

**CCc1cc2ccc(S(C)(=O)=O)cc2o1, C11H12O3S**

Frequencies (harmonic, cm-1): 35, 46, 86, 113, 131, 177, 214, 218, 246, 255, 303, 308, 343, 357, 424, 435, 489, 503, 546, 565, 620, 630, 671, 704, 760, 780, 791, 817, 839, 846, 906, 931, 954, 974, 975, 980, 1017, 1080, 1095, 1117, 1142, 1165, 1181, 1206, 1260, 1270, 1290, 1321, 1350, 1372, 1391, 1397, 1423, 1459, 1460, 1463, 1489, 1505, 1509, 1517, 1621, 1645, 1656, 3042, 3049, 3059, 3076, 3124, 3134, 3166, 3175, 3197, 3212, 3220, 3265
Zero-point energy: 133.1 kcal/mol
Entropy at 298.15 K (vibrations below 60 cm^-1 counted as 60): 487.8 J/(mol K)
Rotational constants (GHz): 1.754, 0.247, 0.229

**CS[C@@H](OC(=O)c1nsnc1Cl)[Si](C)(C)C/C=N\O, C9H14ClN3O3S2Si**

Frequencies (harmonic, cm-1): 23, 28, 39, 44, 53, 65, 92, 102, 111, 126, 132, 141, 150, 159, 166, 168, 179, 199, 221, 226, 248, 278, 303, 329, 356, 362, 398, 458, 464, 514, 537, 559, 623, 634, 676, 691, 703, 711, 728, 743, 765, 776, 794, 808, 833, 838, 858, 863, 877, 892, 902, 919, 925, 975, 985, 1020, 1070, 1147, 1188, 1202, 1241, 1293, 1297, 1314, 1331, 1336, 1360, 1388, 1414, 1446, 1458, 1461, 1465, 1472, 1472, 1482, 1507, 1700, 1783, 3029, 3030, 3034, 3055, 3076, 3101, 3110, 3114, 3118, 3126, 3149, 3162, 3177, 3802
Zero-point energy: 146.8 kcal/mol
Entropy at 298.15 K (vibrations below 60 cm^-1 counted as 60): 669.8 J/(mol K)
Rotational constants (GHz): 0.406, 0.185, 0.172

**CC(C)(C)[C@@]1(CN)COC[C@@H](NN)C1, C10H23N3O**

Frequencies (harmonic, cm-1): 77, 87, 103, 131, 164, 194, 227, 242, 265, 270, 287, 295, 307, 326, 331, 336, 346, 371, 383, 402, 417, 433, 458, 508, 551, 571, 634, 747, 774, 806, 864, 886, 899, 936, 948, 949, 951, 961, 971, 984, 997, 1027, 1046, 1058, 1077, 1109, 1136, 1156, 1169, 1185, 1208, 1216, 1240, 1264, 1268, 1286, 1308, 1317, 1329, 1336, 1353, 1359, 1384, 1401, 1407, 1410, 1419, 1428, 1439, 1482, 1483, 1491, 1495, 1503, 1509, 1510, 1517, 1520, 1524, 1526, 1660, 1675, 3018, 3021, 3022, 3026, 3031, 3033, 3038, 3052, 3080, 3084, 3101, 3103, 3111, 3112, 3117, 3119, 3128, 3135, 3468, 3489, 3496, 3583, 3583
Zero-point energy: 213.8 kcal/mol
Entropy at 298.15 K (vibrations below 60 cm^-1 counted as 60): 498.8 J/(mol K)
Rotational constants (GHz): 0.969, 0.521, 0.431

**C#Cc1cc(Nc2ccccc2)n(C=O)c1, C13H10N2O**

Frequencies (harmonic, cm-1): 29, 40, 78, 90, 131, 160, 199, 238, 271, 281, 326, 354, 415, 449, 454, 499, 525, 533, 588, 606, 619, 622, 640, 664, 676, 705, 716, 760, 784, 785, 842, 871, 896, 908, 980, 989, 998, 1016, 1027, 1050, 1109, 1164, 1172, 1188, 1202, 1233, 1276, 1311, 1344, 1356, 1370, 1405, 1439, 1487, 1536, 1590, 1602, 1628, 1650, 1658, 1767, 2173, 3034, 3175, 3186, 3196, 3211, 3229, 3279, 3292, 3463, 3572
Zero-point energy: 124.5 kcal/mol
Entropy at 298.15 K (vibrations below 60 cm^-1 counted as 60): 486.8 J/(mol K)
Rotational constants (GHz): 0.860, 0.328, 0.241